## Conformers, computed (gas phase, atoms numbered as in the SMILES, hydrogens last, machine-learned potential, ±0.4 kJ/mol)

### NC(=O)[C@H]1NCC[C@@]1(O)N(c1csnc1N)C(F)F

| conformer | shape | energy above the lowest (kJ/mol) |
| --- | --- | --- |
| 1 | H20-N1-C2-O3 -4°; N1-C2-C4-N5 -13°; C7-C8-O9-H28 77°; C7-C8-N10-C11 -154°; C8-N10-C11-C12 -95° | 0.00 |
| 2 | H20-N1-C2-O3 -10°; N1-C2-C4-N5 158°; C7-C8-O9-H28 -73°; C7-C8-N10-C11 -33°; C8-N10-C11-C12 112°; hydrogen bond O9-H···N5 2.17 Å; hydrogen bond N16-H···O9 2.02 Å | 2.39 |
| 3 | H20-N1-C2-O3 13°; N1-C2-C4-N5 2°; C7-C8-O9-H28 -141°; C7-C8-N10-C11 165°; C8-N10-C11-C12 64°; hydrogen bond O9-H···O3 2.03 Å | 4.46 |
| 4 | H20-N1-C2-O3 -170°; N1-C2-C4-N5 5°; C7-C8-O9-H28 153°; C7-C8-N10-C11 176°; C8-N10-C11-C12 -103° | 5.91 |

### NC(=O)[C@H]1NCC[C@@H]1C(=O)Nc1cnnc(N)c1O

| conformer | shape | energy above the lowest (kJ/mol) |
| --- | --- | --- |
| 1 | H20-N1-C2-O3 0°; N1-C2-C4-N5 12°; C7-C8-C9-O10 -7°; C8-C9-N11-C12 171°; C9-N11-C12-C13 -153°; hydrogen bond N11-H···O3 1.90 Å; hydrogen bond O19-H···O10 1.64 Å | 0.00 |
| 2 | H20-N1-C2-O3 -4°; N1-C2-C4-N5 28°; C7-C8-C9-O10 -10°; C8-C9-N11-C12 171°; C9-N11-C12-C13 -152°; hydrogen bond N11-H···O3 1.90 Å; hydrogen bond O19-H···O10 1.64 Å | 11.14 |
| 3 | H20-N1-C2-O3 2°; N1-C2-C4-N5 179°; C7-C8-C9-O10 -163°; C8-C9-N11-C12 173°; C9-N11-C12-C13 -150°; hydrogen bond N1-H···O10 2.07 Å; hydrogen bond O19-H···O10 1.66 Å | 28.07 |
| 4 | H20-N1-C2-O3 173°; N1-C2-C4-N5 -5°; C7-C8-C9-O10 0°; C8-C9-N11-C12 174°; C9-N11-C12-C13 -154°; hydrogen bond N11-H···O3 1.92 Å; hydrogen bond O19-H···O10 1.64 Å | 28.69 |

### NC(=O)[C@H]1NCC[C@H]2[C@H]3CCCS[C@H]3NC[C@H]21

| conformer | shape | energy above the lowest (kJ/mol) |
| --- | --- | --- |
| 1 | H18-N1-C2-O3 8°; N1-C2-C4-N5 -13° | 0.00 |
| 2 | H18-N1-C2-O3 167°; N1-C2-C4-N5 -13° | 11.18 |
| 3 | H18-N1-C2-O3 -174°; N1-C2-C4-N5 20° | 12.94 |
| 4 | H18-N1-C2-O3 -175°; N1-C2-C4-N5 -166° | 14.13 |
| 5 | H18-N1-C2-O3 169°; N1-C2-C4-N5 -13° | 14.25 |

### NC(=O)[C@H]1NCC[C@H]2[C@H]3CCCS[C@@H]3NC[C@H]21

| conformer | shape | energy above the lowest (kJ/mol) |
| --- | --- | --- |
| 1 | H18-N1-C2-O3 167°; N1-C2-C4-N5 -14°; C2 on C4 equatorial; C9 on C8 equatorial; C16 on C17 axial; C7 on C8 axial; C10 on C9 equatorial; S13 on C14 equatorial; C4 on C17 equatorial; C8 on C9 equatorial; N15 on C14 equatorial | 0.00 |
| 2 | H18-N1-C2-O3 -7°; N1-C2-C4-N5 16°; C2 on C4 equatorial; C9 on C8 equatorial; C16 on C17 axial; C7 on C8 axial; C10 on C9 equatorial; S13 on C14 equatorial; C4 on C17 equatorial; C8 on C9 equatorial; N15 on C14 equatorial | 0.52 |
| 3 | H18-N1-C2-O3 168°; N1-C2-C4-N5 -15° | 16.50 |
| 4 | H18-N1-C2-O3 -8°; N1-C2-C4-N5 15° | 18.17 |

### NC(=O)[C@H]1NCC[C@H]2[C@@H]3CCCS[C@H]3NC[C@H]21

| conformer | shape | energy above the lowest (kJ/mol) |
| --- | --- | --- |
| 1 | H18-N1-C2-O3 -173°; N1-C2-C4-N5 18° | 0.00 |
| 2 | H18-N1-C2-O3 8°; N1-C2-C4-N5 -14° | 0.77 |
| 3 | H18-N1-C2-O3 -172°; N1-C2-C4-N5 7° | 2.33 |

### NC(=O)[C@H]1NCCCC[C@H]1OC(=O)n1cnnn1

| conformer | shape | energy above the lowest (kJ/mol) |
| --- | --- | --- |
| 1 | H19-N1-C2-O3 176°; N1-C2-C4-N5 15°; C9-C10-O11-C12 -86°; C10-O11-C12-O13 1°; O11-C12-N14-C15 177° | 0.00 |
| 2 | H19-N1-C2-O3 3°; N1-C2-C4-N5 13°; C9-C10-O11-C12 -92°; C10-O11-C12-O13 5°; O11-C12-N14-C15 180° | 5.44 |
| 3 | H19-N1-C2-O3 2°; N1-C2-C4-N5 19°; C9-C10-O11-C12 -90°; C10-O11-C12-O13 6°; O11-C12-N14-C15 179° | 7.41 |
| 4 | H19-N1-C2-O3 -9°; N1-C2-C4-N5 157°; C9-C10-O11-C12 -80°; C10-O11-C12-O13 2°; O11-C12-N14-C15 -177°; hydrogen bond N5-H···O3 2.05 Å | 13.87 |
| 5 | H19-N1-C2-O3 -7°; N1-C2-C4-N5 13°; C9-C10-O11-C12 -84°; C10-O11-C12-O13 8°; O11-C12-N14-C15 12° | 17.44 |